Enthalpies of homolysis of CNC1C(C(N)=O)c2cc(C(F)(F)F)cnc2C1C(C)(C)C, computed (gas phase, 298.15 K, from a machine-learned potential, ±0.03 eV)

| bond | radicals formed | enthalpy of homolysis (eV) |
| --- | --- | --- |
| C-C | CNC1[CH]c2ncc(C(F)(F)F)cc2C1C(N)=O + C[C](C)C | 3.203 |
| C-C | CNC1[CH]c2cc(C(F)(F)F)cnc2C1C(C)(C)C + N[C]=O | 3.316 |
| C-H | CNC1[C](C(N)=O)c2cc(C(F)(F)F)cnc2C1C(C)(C)C + [H] | 3.503 |
| C-N | [CH3] + CC(C)(C)C1c2ncc(C(F)(F)F)cc2C(C(N)=O)C1[NH] | 3.552 |
| C-N | C[NH] + CC(C)(C)C1[CH]C(C(N)=O)c2cc(C(F)(F)F)cnc21 | 3.589 |
| C-C | CNC1C([C](C)C)c2ncc(C(F)(F)F)cc2C1C(N)=O + [CH3] | 3.670 |
| C-H | CNC1[C](C(C)(C)C)c2ncc(C(F)(F)F)cc2C1C(N)=O + [H] | 3.777 |
| C-H | CN[C]1C(C(N)=O)c2cc(C(F)(F)F)cnc2C1C(C)(C)C + [H] | 3.921 |
| C-H | [CH2]NC1C(C(N)=O)c2cc(C(F)(F)F)cnc2C1C(C)(C)C + [H] | 4.136 |
| N-H | C[N]C1C(C(N)=O)c2cc(C(F)(F)F)cnc2C1C(C)(C)C + [H] | 4.158 |
| C-N | CNC1C([C]=O)c2cc(C(F)(F)F)cnc2C1C(C)(C)C + [NH2] | 4.392 |
| C-H | [CH2]C(C)(C)C1c2ncc(C(F)(F)F)cc2C(C(N)=O)C1NC + [H] | 4.451 |
| C-H | CNC1C(C(N)=O)c2cc(C(F)(F)F)[c]nc2C1C(C)(C)C + [H] | 4.691 |
| C-C | CNC1C(C(N)=O)c2c[c]cnc2C1C(C)(C)C + F[C](F)F | 4.807 |
| N-H | CNC1C(C([NH])=O)c2cc(C(F)(F)F)cnc2C1C(C)(C)C + [H] | 4.982 |
| C-H | CNC1C(C(N)=O)c2[c]c(C(F)(F)F)cnc2C1C(C)(C)C + [H] | 4.999 |
| C-F | CNC1C(C(N)=O)c2cc([C](F)F)cnc2C1C(C)(C)C + [F] | 5.188 |